# Computed geometry and vibrations (isolated molecules, Å, at the energy minimum)

## C=C[C@@H]1[C@H](F)N1/C=N\O, C5H7FN2O

16
C=C[C@@H]1[C@H](F)N1/C=N\O C5H7FN2O
C 0.232 -0.526 -0.127
C 2.479 0.214 -0.786
C -1.913 0.340 0.819
H 0.584 -0.628 0.891
N -1.615 1.226 1.689
N -1.156 -0.026 -0.289
H -1.288 -2.143 0.169
H -2.886 -0.120 0.926
H 3.189 0.554 -1.524
C 1.216 -0.049 -1.112
C -0.896 -1.404 -0.519
H 0.860 0.076 -2.126
H -0.271 2.428 2.130
O -0.349 1.778 1.430
H 2.831 0.098 0.231
F -1.017 -1.816 -1.803

Harmonic vibrations (cm^-1): 70, 79, 144, 182, 192, 274, 317, 410, 421, 466, 549, 583, 714, 787, 790, 876, 898, 929, 941, 999, 1018, 1054, 1115, 1162, 1213, 1221, 1283, 1314, 1335, 1359, 1392, 1436, 1490, 1697, 1708, 3151, 3159, 3168, 3193, 3197, 3247, 3847
Zero-point energy: 319 kJ/mol
Entropy at 298.15 K (vibrations below 60 cm^-1 counted as 60): 391.0 J/(mol K)
Rotational constants (GHz): 2.050, 1.406, 0.878

## C#CC[P@@H]CP(C)C, C6H12P2

20
C#CC[P@@H]CP(C)C C6H12P2
C -2.538 0.324 -0.324
H -2.324 3.167 2.067
P 0.971 -0.005 -0.924
C -2.475 1.446 0.598
H 2.255 1.669 0.276
H 0.753 -2.321 -1.612
C -2.384 2.355 1.387
P -1.586 -1.181 0.217
H 2.268 -1.624 -2.186
H 2.118 -2.135 -0.491
H -2.139 0.614 -1.297
C 0.039 -0.406 0.619
H -0.111 0.515 1.185
C 1.591 -1.683 -1.334
H -2.094 -1.226 1.535
H 3.244 0.844 -0.928
H -3.571 0.012 -0.477
C 2.485 0.698 -0.160
H 0.612 -1.106 1.233
H 2.886 0.042 0.615

Harmonic vibrations (cm^-1): 35, 46, 102, 129, 168, 195, 208, 215, 266, 282, 318, 333, 460, 624, 627, 646, 653, 694, 718, 730, 750, 792, 829, 852, 908, 932, 946, 967, 979, 1085, 1159, 1208, 1246, 1315, 1330, 1424, 1450, 1466, 1468, 1476, 1481, 2167, 2398, 3020, 3023, 3025, 3054, 3090, 3103, 3112, 3113, 3128, 3129, 3463
Zero-point energy: 421 kJ/mol
Entropy at 298.15 K (vibrations below 60 cm^-1 counted as 60): 441.2 J/(mol K)
Rotational constants (GHz): 2.149, 0.852, 0.687

## O=C1N[C@@H]([C@H]2CO2)[C@@H]1[N+](=O)[O-], C5H6N2O4

17
O=C1N[C@@H]([C@H]2CO2)[C@@H]1[N+](=O)[O-] C5H6N2O4
C -0.764 0.193 -0.920
C 0.081 -0.387 0.233
H -0.336 1.007 -1.494
H 0.552 -2.528 -0.328
H 2.293 1.917 1.673
O 2.091 -0.199 1.634
H 0.723 1.254 2.364
N -2.156 0.563 -0.571
N 0.181 -1.620 -0.557
H 2.009 0.476 -0.372
H -0.489 -0.511 1.151
O -2.635 1.523 -1.150
O -2.730 -0.138 0.248
C 1.385 0.293 0.496
C -0.653 -1.224 -1.559
C 1.556 1.126 1.684
O -1.109 -1.745 -2.532

Harmonic vibrations (cm^-1): 38, 58, 72, 125, 157, 209, 338, 341, 391, 437, 493, 556, 598, 704, 756, 816, 853, 883, 928, 956, 990, 1024, 1071, 1101, 1147, 1165, 1173, 1188, 1215, 1254, 1285, 1306, 1340, 1388, 1406, 1474, 1536, 1617, 1887, 3104, 3120, 3136, 3166, 3219, 3627
Zero-point energy: 321 kJ/mol
Entropy at 298.15 K (vibrations below 60 cm^-1 counted as 60): 418.4 J/(mol K)
Rotational constants (GHz): 1.704, 0.822, 0.633

## C=C/C=C/C=C/c1ccc(F)cc1, C12H11F

24
C=C/C=C/C=C/c1ccc(F)cc1 C12H11F
C -3.769 4.107 0.505
H -4.211 4.921 1.059
C 2.696 -3.431 -1.145
C -0.452 0.495 0.099
H 1.406 -3.246 -2.838
C 2.347 -1.917 0.657
C 3.058 -2.978 0.109
H 3.876 -3.447 0.634
H -0.694 1.842 1.778
F 3.373 -4.453 -1.690
C 1.290 -1.311 -0.028
H 2.619 -1.549 1.638
C -1.084 1.588 0.797
C -2.746 3.397 1.000
C 0.958 -1.804 -1.297
H -2.508 2.048 -0.682
C 1.655 -2.861 -1.860
C -2.116 2.299 0.298
H -0.853 0.247 -0.878
H 0.953 0.086 1.587
H -2.350 3.641 1.979
H 0.147 -1.360 -1.856
C 0.585 -0.198 0.606
H -4.181 3.883 -0.471

Harmonic vibrations (cm^-1): 24, 57, 68, 94, 170, 179, 239, 251, 295, 326, 401, 418, 423, 478, 517, 523, 592, 647, 655, 723, 794, 823, 829, 863, 869, 895, 918, 946, 959, 963, 974, 996, 1032, 1035, 1113, 1157, 1178, 1187, 1233, 1251, 1272, 1306, 1317, 1325, 1326, 1334, 1357, 1443, 1460, 1550, 1624, 1639, 1654, 1675, 1680, 3140, 3142, 3144, 3149, 3158, 3159, 3183, 3196, 3217, 3217, 3246
Zero-point energy: 502 kJ/mol
Entropy at 298.15 K (vibrations below 60 cm^-1 counted as 60): 458.0 J/(mol K)
Rotational constants (GHz): 4.058, 0.224, 0.212

## CCC(=O)OC(=O)CCl, C5H7ClO3

16
CCC(=O)OC(=O)CCl C5H7ClO3
C -0.059 -2.648 -0.068
H -0.463 -2.863 0.919
O 0.883 2.975 1.264
C 0.376 2.163 0.555
O -1.101 -0.132 0.700
C 0.058 -0.194 0.409
H -1.707 2.123 0.085
H 0.523 -3.507 -0.397
H 1.229 -1.177 -1.019
H 1.666 -1.523 0.632
O 0.902 0.891 0.493
Cl -0.622 1.759 -1.965
C -0.786 2.490 -0.355
C 0.812 -1.407 -0.037
H -0.897 -2.516 -0.748
H -0.814 3.567 -0.469

Harmonic vibrations (cm^-1): 42, 62, 80, 89, 174, 208, 232, 291, 354, 441, 515, 549, 653, 690, 781, 809, 842, 900, 966, 1030, 1108, 1115, 1144, 1179, 1251, 1292, 1304, 1397, 1430, 1460, 1466, 1505, 1512, 1826, 1844, 3057, 3059, 3096, 3119, 3139, 3142, 3191
Zero-point energy: 313 kJ/mol
Entropy at 298.15 K (vibrations below 60 cm^-1 counted as 60): 418.7 J/(mol K)
Rotational constants (GHz): 1.950, 0.985, 0.764

## COC(=O)[C@@H]1CC[C@@H](C#N)[C@@H](C(=O)O)C1, C10H13NO4

28
COC(=O)[C@@H]1CC[C@@H](C#N)[C@@H](C(=O)O)C1 C10H13NO4
H 1.329 -1.645 0.933
H 1.205 0.977 -2.444
H -1.439 0.803 0.155
C 0.907 0.309 1.556
H 2.502 -0.053 -0.582
O -3.503 -0.094 -1.695
C -0.739 -0.856 -2.717
C -0.666 -1.180 0.284
O -0.016 0.890 2.073
H 0.673 1.622 -0.896
H 3.454 1.673 2.963
C -1.429 -0.093 -0.473
H -4.363 -1.232 0.066
H -0.688 -2.106 -0.294
C -2.881 -0.425 -0.720
H -1.161 -1.371 1.233
C 0.793 -0.789 0.519
O 2.190 0.568 1.848
H 1.961 2.531 2.490
C -0.735 0.284 -1.790
H -1.293 1.090 -2.266
H 1.902 1.307 3.767
O -3.436 -1.103 0.302
C 2.382 1.590 2.834
N -0.691 -1.778 -3.413
C 1.485 -0.379 -0.788
C 0.710 0.717 -1.509
H 1.547 -1.258 -1.433

Harmonic vibrations (cm^-1): 27, 36, 69, 82, 101, 126, 155, 169, 188, 222, 266, 287, 329, 356, 389, 398, 436, 476, 562, 566, 598, 635, 658, 674, 738, 790, 804, 838, 876, 884, 937, 970, 974, 1026, 1042, 1064, 1091, 1109, 1159, 1175, 1185, 1186, 1215, 1218, 1242, 1263, 1286, 1312, 1320, 1348, 1361, 1376, 1389, 1393, 1415, 1418, 1480, 1488, 1495, 1497, 1504, 1508, 1782, 1811, 2289, 3038, 3046, 3052, 3057, 3065, 3067, 3095, 3102, 3116, 3131, 3150, 3182, 3766
Zero-point energy: 598 kJ/mol
Entropy at 298.15 K (vibrations below 60 cm^-1 counted as 60): 505.4 J/(mol K)
Rotational constants (GHz): 1.028, 0.414, 0.335